Calculated conformers of CC[C@@]12CCC[C@@H]1NC[C@H]1[C@H](O)C[C@@H]12 (isolated molecules, atoms numbered as in the SMILES, hydrogens last, machine-learned potential, ±0.4 kJ/mol):

conformer: shape | ΔE (kJ/mol)
1: C1-C2-C3-C4 76°; C10-C11-O12-H32 -51°; C2 on C3 equatorial; C4 on C3 axial; C6 on C7 equatorial; C11 on C10 equatorial; C13 on C14 equatorial | 0.00
2: C1-C2-C3-C4 77°; C10-C11-O12-H32 -180°; C2 on C3 equatorial; C4 on C3 axial; C6 on C7 equatorial; C11 on C10 equatorial; C13 on C14 equatorial | 2.35
3: C1-C2-C3-C4 -168°; C10-C11-O12-H32 -51°; C2 on C3 equatorial; C4 on C3 axial; C6 on C7 equatorial; C11 on C10 equatorial; C13 on C14 equatorial | 3.67
4: C1-C2-C3-C4 73°; C10-C11-O12-H32 -55° | 5.28
5: C1-C2-C3-C4 -168°; C10-C11-O12-H32 178°; C2 on C3 equatorial; C4 on C3 axial; C6 on C7 equatorial; C11 on C10 equatorial; C13 on C14 equatorial | 6.09